Electron affinities of radicals, computed (isolated molecules, 298.15 K, machine-learned potential, ±0.6 kcal/mol)

radical                               anion                                  electron affinity (kcal/mol)
[O]C(=O)CCc1cccc(-c2ccco2)c1          O=C([O-])CCc1cccc(-c2ccco2)c1          83.9
O=C(O)[CH]Cc1cccc(-c2ccco2)c1         O=C(O)[CH-]Cc1cccc(-c2ccco2)c1         45.5
[O]c1cc([N+](=O)[O-])nc(Cl)n1         O=[N+]([O-])c1cc([O-])nc(Cl)n1         105.4
[CH2]S(=O)(=O)c1ccnc([N+](=O)[O-])c1  [CH2-]S(=O)(=O)c1ccnc([N+](=O)[O-])c1  72.0
CC(C)(C)[C]1CCC(c2ccc(Cl)cc2)C1=O     CC(C)(C)[C-]1CCC(c2ccc(Cl)cc2)C1=O     47.0
CC(C)(C)C1CC[C](c2ccc(Cl)cc2)C1=O     CC(C)(C)C1CC[C-](c2ccc(Cl)cc2)C1=O     52.8